Conformers of NS(=O)(=O)[C@H]1CC[C@H]2CSCN[C@H]21 (computed, isolated molecules, atoms numbered as in the SMILES, hydrogens last, ±0.1 kcal/mol):

conformer,shape,ΔE (kcal/mol)
1,H14-N1-S2-O3 -105°; N1-S2-C5-C6 -56°; C7 on C8 axial; C5 on C13 equatorial,0.00
2,H14-N1-S2-O3 -162°; N1-S2-C5-C6 -52°; C7 on C8 axial; C5 on C13 equatorial; hydrogen bond N1-H···N12 2.19 Å; hydrogen bond N12-H···O4 2.17 Å,0.54
3,H14-N1-S2-O3 6°; N1-S2-C5-C6 60°; C7 on C8 axial; C5 on C13 equatorial; hydrogen bond N12-H···O4 2.26 Å,1.81
4,H14-N1-S2-O3 9°; N1-S2-C5-C6 172°; C7 on C8 axial; C5 on C13 equatorial; hydrogen bond N12-H···O3 2.13 Å,2.20
5,H14-N1-S2-O3 -167°; N1-S2-C5-C6 -61°; hydrogen bond N1-H···N12 2.20 Å; hydrogen bond N12-H···O3 2.23 Å,2.73